# Effects of one substituent, calculated (isolated molecules)

## Length of the C-C bond

substituent,molecule,length of the C-C bond (Å)
H,COc1cccc(NC(C)=O)c1,1.511
ethyl,CCCC(=O)Nc1cccc(OC)c1,1.517
methyl,CCC(=O)Nc1cccc(OC)c1,1.519
bromo,COc1cccc(NC(=O)CBr)c1,1.522
hydroxy,COc1cccc(NC(=O)CO)c1,1.523
dimethylamino,COc1cccc(NC(=O)CN(C)C)c1,1.524
trifluoromethyl,COc1cccc(NC(=O)CC(F)(F)F)c1,1.526
methylthio,COc1cccc(NC(=O)CSC)c1,1.527
methylsulfonyl,COc1cccc(NC(=O)CS(C)(=O)=O)c1,1.527
vinyl,C=CCC(=O)Nc1cccc(OC)c1,1.527
carboxy,COc1cccc(NC(=O)CC(=O)O)c1,1.528
cyano,COc1cccc(NC(=O)CC#N)c1,1.534

## Length of the C=N bond

substituent,molecule,length of the C=N bond (Å)
trifluoromethoxy,CC(=O)CCC(=N)OCOC(F)(F)F,1.261
phenoxy,CC(=O)CCC(=N)OCOc1ccccc1,1.262
mercapto,CC(=O)CCC(=N)OCS,1.267
2-thienyl,CC(=O)CCC(=N)OCc1cccs1,1.268
H,COC(=N)CCC(C)=O,1.268
methoxymethyl,COCCOC(=N)CCC(C)=O,1.268

## Length of the C=O bond

substituent,molecule,length of the C=O bond (Å)
fluoro,CN(CF)C(=O)CC=O,1.215
methoxy,COCN(C)C(=O)CC=O,1.216
carboxy,CN(CC(=O)O)C(=O)CC=O,1.219
acetamido,CC(=O)NCN(C)C(=O)CC=O,1.220
vinyl,C=CCN(C)C(=O)CC=O,1.221
tert-butyl,CN(CC(C)(C)C)C(=O)CC=O,1.221
H,CN(C)C(=O)CC=O,1.221
mercapto,CN(CS)C(=O)CC=O,1.222
ethyl,CCCN(C)C(=O)CC=O,1.223
hydroxymethyl,CN(CCO)C(=O)CC=O,1.223
hydroxy,CN(CO)C(=O)CC=O,1.226
carbamoyl,CN(CC(N)=O)C(=O)CC=O,1.229